## Acidities (calculated, isolated molecules, 298.15 K, ±0.5 kcal/mol)

### CC(C)(F)CS(C)(=O)=O

ion formed	atom	deprotonation enthalpy (kcal/mol)
CC(C)(F)[CH-]S(C)(=O)=O	C	357.3
[CH2-]S(=O)(=O)CC(C)(C)F	C	361.6

### C#CC1=CCCS1(=O)=O

ion formed	atom	deprotonation enthalpy (kcal/mol)
[C-]#CC1=CCCS1(=O)=O	C	361.9
C#CC1=CC[CH-]S1(=O)=O	C	366.0

### CC1CN(CO)CCO1

ion formed	atom	deprotonation enthalpy (kcal/mol)
CC1CN(C[O-])CCO1	O	368.8

### NC(=O)C1NC1Br

ion formed	atom	deprotonation enthalpy (kcal/mol)
[NH-]C(=O)C1NC1Br	N	346.3
NC(=O)[C-]1NC1Br	C	369.5

### O=C1OCCC1[N+](=O)[O-]

ion formed	atom	deprotonation enthalpy (kcal/mol)
O=C1OCC[C-]1[N+](=O)[O-]	C	333.4

### NCC1CCCCOC1

ion formed	atom	deprotonation enthalpy (kcal/mol)
[NH-]CC1CCCCOC1	N	391.7

### CC(=O)CC(=O)C(F)F

ion formed	atom	deprotonation enthalpy (kcal/mol)
CC(=O)[CH-]C(=O)C(F)F	C	329.6
[CH2-]C(=O)CC(=O)C(F)F	C	351.8
CC(=O)CC(=O)[C-](F)F	C	357.4